## Vibrations, computed (gas phase, harmonic)

### CO[C@]1(C)[C@H]([C@H](N)S)S[C@H](C=O)[C@@H]1C(N)=O, C9H16N2O3S2

Frequencies (harmonic, cm-1): 22, 48, 65, 75, 116, 133, 162, 184, 199, 213, 218, 242, 248, 275, 292, 303, 313, 329, 332, 338, 381, 414, 433, 436, 454, 496, 508, 586, 598, 653, 707, 724, 739, 784, 810, 821, 850, 876, 896, 950, 957, 980, 1010, 1065, 1096, 1106, 1120, 1128, 1150, 1165, 1177, 1184, 1193, 1209, 1227, 1233, 1256, 1295, 1321, 1329, 1358, 1393, 1398, 1410, 1425, 1483, 1491, 1504, 1508, 1521, 1640, 1659, 1740, 1751, 2709, 3018, 3037, 3053, 3062, 3068, 3090, 3112, 3119, 3142, 3145, 3168, 3480, 3494, 3577, 3679
Zero-point energy: 674 kJ/mol
Entropy at 298.15 K (vibrations below 60 cm^-1 counted as 60): 556.7 J/(mol K)
Rotational constants (GHz): 0.665, 0.354, 0.296

### CO[C@]1(C)[C@H]([C@H](N)S)S[C@@H](C=O)[C@H]1C(N)=O, C9H16N2O3S2

Frequencies (harmonic, cm-1): 45, 56, 80, 82, 102, 120, 134, 138, 160, 179, 209, 221, 249, 271, 284, 304, 314, 323, 339, 347, 371, 378, 402, 437, 443, 485, 558, 603, 615, 637, 655, 708, 732, 763, 792, 821, 833, 876, 903, 931, 968, 970, 1022, 1058, 1071, 1103, 1125, 1140, 1152, 1164, 1178, 1186, 1206, 1211, 1227, 1236, 1280, 1294, 1315, 1328, 1364, 1393, 1402, 1411, 1421, 1478, 1496, 1501, 1510, 1522, 1627, 1663, 1752, 1779, 2702, 2926, 3021, 3032, 3055, 3061, 3084, 3095, 3130, 3133, 3141, 3163, 3499, 3509, 3594, 3685
Zero-point energy: 672 kJ/mol
Entropy at 298.15 K (vibrations below 60 cm^-1 counted as 60): 565.7 J/(mol K)
Rotational constants (GHz): 0.621, 0.350, 0.291

### CO[C@]1(C)[C@H]([C@@H](N)S)S[C@H](C=O)[C@H]1C(N)=O, C9H16N2O3S2

Frequencies (harmonic, cm-1): 38, 52, 61, 70, 89, 132, 142, 157, 171, 189, 208, 231, 242, 260, 284, 285, 309, 316, 329, 346, 353, 385, 424, 448, 490, 531, 562, 590, 596, 616, 632, 704, 712, 764, 792, 849, 880, 896, 925, 943, 950, 989, 1022, 1043, 1093, 1115, 1121, 1138, 1146, 1154, 1182, 1199, 1205, 1227, 1246, 1256, 1271, 1305, 1320, 1348, 1370, 1385, 1412, 1417, 1432, 1479, 1490, 1506, 1514, 1521, 1636, 1665, 1761, 1766, 2684, 2959, 3030, 3050, 3054, 3073, 3096, 3102, 3104, 3121, 3143, 3180, 3483, 3569, 3576, 3703
Zero-point energy: 674 kJ/mol
Entropy at 298.15 K (vibrations below 60 cm^-1 counted as 60): 566.1 J/(mol K)
Rotational constants (GHz): 0.566, 0.405, 0.346

### CO[C@]1(C)[C@H](C)C[C@H]2N([C@@H](C)CN)CO[C@]21C(=O)OCP(C)C, C16H31N2O4P

Frequencies (harmonic, cm-1): 21, 31, 40, 62, 66, 75, 82, 106, 114, 122, 138, 146, 180, 184, 199, 206, 209, 216, 217, 225, 232, 239, 244, 254, 263, 274, 277, 289, 306, 321, 346, 349, 364, 382, 403, 443, 470, 484, 499, 528, 575, 593, 625, 651, 669, 708, 723, 726, 753, 807, 811, 822, 838, 851, 867, 889, 889, 918, 933, 948, 956, 966, 969, 980, 1001, 1022, 1041, 1043, 1050, 1063, 1084, 1097, 1106, 1118, 1133, 1135, 1151, 1157, 1177, 1184, 1200, 1216, 1221, 1229, 1233, 1239, 1249, 1267, 1279, 1288, 1300, 1315, 1325, 1328, 1335, 1350, 1358, 1362, 1374, 1382, 1389, 1408, 1413, 1414, 1423, 1437, 1457, 1463, 1476, 1479, 1480, 1486, 1491, 1494, 1500, 1501, 1506, 1509, 1511, 1511, 1516, 1523, 1552, 1657, 1788, 2893, 2916, 2989, 3020, 3022, 3029, 3036, 3041, 3046, 3051, 3057, 3068, 3074, 3086, 3093, 3103, 3105, 3109, 3120, 3120, 3122, 3126, 3127, 3128, 3129, 3133, 3135, 3146, 3198, 3498, 3583
Zero-point energy: 1233 kJ/mol
Entropy at 298.15 K (vibrations below 60 cm^-1 counted as 60): 720.5 J/(mol K)
Rotational constants (GHz): 0.290, 0.231, 0.170

### CO[C@]1(C)[C@H](C)C[C@@H]2N([C@@H](C)CN)CO[C@]21C(=O)OCP(C)C, C16H31N2O4P

Frequencies (harmonic, cm-1): 23, 27, 46, 51, 65, 73, 81, 100, 121, 135, 150, 164, 172, 183, 194, 196, 201, 210, 215, 227, 239, 253, 259, 265, 272, 283, 288, 309, 319, 334, 339, 357, 377, 386, 410, 442, 454, 485, 492, 538, 568, 582, 615, 649, 678, 701, 718, 731, 745, 782, 814, 827, 828, 860, 875, 887, 904, 916, 930, 938, 950, 960, 971, 980, 998, 1023, 1033, 1038, 1067, 1072, 1082, 1100, 1101, 1115, 1130, 1144, 1154, 1163, 1183, 1187, 1199, 1218, 1220, 1224, 1242, 1245, 1251, 1267, 1274, 1286, 1298, 1312, 1320, 1322, 1336, 1349, 1352, 1359, 1373, 1381, 1402, 1407, 1413, 1414, 1430, 1444, 1458, 1466, 1470, 1477, 1481, 1482, 1490, 1496, 1500, 1502, 1504, 1510, 1512, 1513, 1520, 1528, 1534, 1661, 1787, 2889, 2906, 2954, 3011, 3022, 3024, 3030, 3038, 3042, 3044, 3047, 3052, 3071, 3075, 3090, 3094, 3110, 3112, 3115, 3116, 3122, 3128, 3128, 3128, 3132, 3139, 3140, 3141, 3152, 3506, 3593
Zero-point energy: 1233 kJ/mol
Entropy at 298.15 K (vibrations below 60 cm^-1 counted as 60): 718.1 J/(mol K)
Rotational constants (GHz): 0.276, 0.218, 0.157

### CO[C@]1(C)[C@H]2C[C@H]2[C@H](C=O)[C@H]1O[C@H]1SCC[C@H]1B(O)O, C13H21BO5S

Frequencies (harmonic, cm-1): 14, 42, 44, 50, 70, 75, 93, 118, 131, 140, 146, 172, 196, 217, 224, 240, 266, 291, 308, 315, 360, 373, 380, 420, 433, 436, 475, 500, 508, 540, 550, 590, 606, 688, 689, 714, 729, 743, 776, 815, 828, 858, 881, 898, 918, 925, 947, 954, 962, 980, 998, 1002, 1027, 1032, 1044, 1054, 1074, 1083, 1091, 1101, 1118, 1119, 1132, 1151, 1152, 1183, 1188, 1198, 1212, 1219, 1232, 1242, 1253, 1274, 1291, 1296, 1312, 1316, 1348, 1358, 1388, 1395, 1401, 1406, 1415, 1419, 1433, 1474, 1487, 1490, 1495, 1502, 1503, 1504, 1521, 1775, 2924, 3013, 3036, 3043, 3044, 3049, 3060, 3061, 3066, 3081, 3109, 3118, 3128, 3136, 3136, 3148, 3194, 3212, 3240, 3867, 3872
Zero-point energy: 890 kJ/mol
Entropy at 298.15 K (vibrations below 60 cm^-1 counted as 60): 623.4 J/(mol K)
Rotational constants (GHz): 0.468, 0.248, 0.201